Reaction enthalpies from bond strengths, computed (isolated molecules, 298.15 K, bond dissociation enthalpies in kJ/mol, machine-learned potential, ±2 kJ/mol)

CC(CN)CBr + bromine (BrBr) → CC(CBr)CBr + NBr: ΔH 36.6 kJ/mol
  broken: C-N in CC(CN)CBr 362.1, Br-Br in bromine (BrBr) 192.5
  formed: C-Br in CC(CBr)CBr 300.2, N-Br in NBr 217.8

Nc1cccnc1S + methane (C) → methanethiol (CS) + 3-aminopyridine (Nc1cccnc1): ΔH 36.8 kJ/mol
  broken: S-C in Nc1cccnc1S 354.5, C-H in methane (C) 438.0
  formed: S-C in methanethiol (CS) 311.1, C-H in 3-aminopyridine (Nc1cccnc1) 444.6